Proton affinities of CC(F)CCN(C)C (computed, isolated molecules, 298.15 K, from a machine-learned potential, ±0.5 kcal/mol):

| ion formed | atom | proton affinity (kcal/mol) |
| --- | --- | --- |
| CC(F)CC[NH+](C)C | N | 234.2 |